Computed vibrations (isolated molecules, harmonic)

C=CCc1ccnnc1, C7H8N2:

Frequencies (harmonic, cm-1): 26, 79, 151, 246, 330, 378, 402, 484, 534, 666, 696, 766, 832, 870, 921, 946, 954, 957, 998, 1015, 1022, 1072, 1115, 1135, 1175, 1242, 1251, 1313, 1318, 1329, 1405, 1458, 1481, 1485, 1596, 1633, 1695, 3035, 3078, 3143, 3156, 3173, 3187, 3202, 3239
Zero-point energy: 86.0 kcal/mol
Entropy at 298.15 K (vibrations below 60 cm^-1 counted as 60): 371.9 J/(mol K)
Rotational constants (GHz): 4.598, 0.987, 0.841

c1ccc2c(c1)C[C@H](/N=N/c1ccc3ccccc3c1)O2, C18H14N2O:

Frequencies (harmonic, cm-1): 14, 26, 48, 66, 99, 169, 179, 186, 200, 270, 304, 345, 366, 403, 420, 423, 454, 478, 497, 522, 545, 552, 574, 614, 620, 634, 663, 720, 752, 761, 764, 778, 779, 782, 825, 835, 860, 869, 879, 907, 919, 923, 950, 973, 974, 989, 996, 1000, 1013, 1035, 1040, 1050, 1095, 1117, 1135, 1160, 1166, 1168, 1180, 1184, 1204, 1230, 1252, 1268, 1275, 1287, 1323, 1345, 1356, 1363, 1384, 1392, 1430, 1475, 1481, 1497, 1499, 1520, 1544, 1569, 1626, 1643, 1646, 1663, 1679, 3058, 3109, 3116, 3176, 3177, 3180, 3182, 3190, 3191, 3195, 3206, 3207, 3215, 3222
Zero-point energy: 173.9 kcal/mol
Entropy at 298.15 K (vibrations below 60 cm^-1 counted as 60): 527.9 J/(mol K)
Rotational constants (GHz): 1.085, 0.114, 0.109